## Conformers, calculated (isolated molecules, atoms numbered as in the SMILES, hydrogens last, from a machine-learned potential, ±0.1 kcal/mol)

### NC(=O)COC(=O)CCO

{"conformer": "1", "shape": "H11-N1-C2-O3 -167°; N1-C2-C4-O5 -169°; C2-C4-O5-C6 69°; C4-O5-C6-O7 10°; O5-C6-C8-C9 95°; hydrogen bond O10-H···O3 1.95 Å", "relative_energy_kcal_per_mol": 0.00}
{"conformer": "2", "shape": "H11-N1-C2-O3 5°; N1-C2-C4-O5 -1°; C2-C4-O5-C6 90°; C4-O5-C6-O7 3°; O5-C6-C8-C9 112°; hydrogen bond N1-H···O10 2.16 Å", "relative_energy_kcal_per_mol": 0.49}
{"conformer": "3", "shape": "H11-N1-C2-O3 179°; N1-C2-C4-O5 3°; C2-C4-O5-C6 -177°; C4-O5-C6-O7 -1°; O5-C6-C8-C9 174°; hydrogen bond O10-H···O7 2.18 Å", "relative_energy_kcal_per_mol": 0.63}
{"conformer": "4", "shape": "H11-N1-C2-O3 -179°; N1-C2-C4-O5 -3°; C2-C4-O5-C6 177°; C4-O5-C6-O7 0°; O5-C6-C8-C9 178°", "relative_energy_kcal_per_mol": 3.00}
{"conformer": "5", "shape": "H11-N1-C2-O3 1°; N1-C2-C4-O5 3°; C2-C4-O5-C6 93°; C4-O5-C6-O7 3°; O5-C6-C8-C9 -13°", "relative_energy_kcal_per_mol": 3.46}

19
NC(=O)COC(=O)CCO conformer 1, 0.00 kcal/mol
N 0.5932 3.0762 -0.5665
C 0.0449 1.8935 -0.2083
O -0.8178 1.3383 -0.8601
C 0.5408 1.3469 1.1251
O 0.1203 0.0095 1.2881
C 0.7208 -0.8566 0.4349
O 1.6535 -0.5387 -0.2572
C 0.0199 -2.1776 0.4078
C -0.9804 -2.1814 -0.7578
O -2.0467 -1.2868 -0.5674
H 1.4271 3.4125 -0.1239
H 0.3355 3.4594 -1.4579
H 1.6252 1.4299 1.1876
H 0.0787 1.9090 1.9330
H -0.5113 -2.3459 1.3411
H 0.7639 -2.9556 0.2466
H -1.4150 -3.1761 -0.8341
H -0.4410 -1.9735 -1.6864
H -1.7116 -0.3829 -0.6446

19
NC(=O)COC(=O)CCO conformer 2, 0.49 kcal/mol
N 0.4815 -1.9884 0.7637
C 1.5038 -1.4274 1.4408
O 2.0777 -1.9539 2.3748
C 1.9709 -0.0617 0.9696
O 1.2565 0.4260 -0.1692
C 0.1517 1.1502 0.0933
O -0.2202 1.4408 1.1991
C -0.5871 1.4985 -1.1718
C -1.9038 0.7506 -1.1892
O -1.5931 -0.6420 -1.1654
H 0.1401 -2.8676 1.1059
H -0.0275 -1.5057 0.0419
H 3.0082 -0.1496 0.6631
H 1.8850 0.6315 1.8014
H -0.7838 2.5693 -1.1688
H 0.0081 1.2364 -2.0422
H -2.4916 1.0260 -0.3123
H -2.4625 1.0029 -2.0916
H -2.4141 -1.1360 -1.1430

19
NC(=O)COC(=O)CCO conformer 3, 0.63 kcal/mol
N 2.2759 2.3409 0.3195
C 2.3412 1.4621 1.3424
O 3.1251 1.5424 2.2659
C 1.3515 0.3172 1.3104
O 0.5570 0.3791 0.1185
C -0.3953 -0.5656 0.0197
O -0.5620 -1.4163 0.8580
C -1.2073 -0.4131 -1.2352
C -2.1840 -1.5632 -1.4102
O -3.1445 -1.6042 -0.3775
H 1.6173 2.2161 -0.4241
H 2.9195 3.1101 0.3100
H 1.8992 -0.6213 1.3508
H 0.7143 0.3786 2.1898
H -0.5256 -0.3392 -2.0840
H -1.7478 0.5324 -1.1706
H -1.6356 -2.5066 -1.4723
H -2.7330 -1.4306 -2.3397
H -2.6659 -1.8190 0.4287

19
NC(=O)COC(=O)CCO conformer 4, 3.00 kcal/mol
N -1.5743 -2.1750 1.9585
C -2.0986 -0.9540 2.1968
O -2.9908 -0.7373 2.9914
C -1.5192 0.1941 1.3986
O -0.4528 -0.2716 0.5644
C 0.0964 0.6685 -0.2342
O -0.2762 1.8112 -0.2540
C 1.2059 0.0929 -1.0634
C 1.7956 1.1159 -2.0061
O 2.8115 0.4448 -2.7364
H -0.8307 -2.2962 1.2986
H -1.9386 -2.9561 2.4710
H -1.1568 0.9533 2.0879
H -2.3083 0.6342 0.7928
H 0.8221 -0.7599 -1.6236
H 1.9766 -0.2943 -0.3960
H 2.2015 1.9556 -1.4397
H 1.0197 1.5026 -2.6694
H 3.2168 1.0713 -3.3370

### OB(O)c1ccc(S)c(O)c1

{"conformer": "1", "shape": "H12-O1-B2-O3 -1°; O1-B2-O3-H13 0°; O1-B2-C4-C5 1°; C6-C7-S8-H16 -97°; C7-C9-O10-H17 4°", "relative_energy_kcal_per_mol": 0.00}
{"conformer": "2", "shape": "H12-O1-B2-O3 178°; O1-B2-O3-H13 -1°; O1-B2-C4-C5 174°; C6-C7-S8-H16 180°; C7-C9-O10-H17 179°", "relative_energy_kcal_per_mol": 0.04}
{"conformer": "3", "shape": "H12-O1-B2-O3 0°; O1-B2-O3-H13 0°; O1-B2-C4-C5 -2°; C6-C7-S8-H16 -179°; C7-C9-O10-H17 180°", "relative_energy_kcal_per_mol": 1.13}

18
OB(O)c1ccc(S)c(O)c1 conformer 1, 0.00 kcal/mol
O -2.9837 -1.3784 0.4731
B -1.9263 -0.8383 1.1497
O -1.8483 -0.7560 2.5110
C -0.7327 -0.2794 0.3123
C -0.7617 -0.3170 -1.0886
C 0.3002 0.1825 -1.8252
C 1.4126 0.7222 -1.1793
S 2.7588 1.4176 -2.1068
C 1.4467 0.7745 0.2185
O 2.4961 1.2976 0.8937
C 0.3765 0.2703 0.9526
H -3.6916 -1.7161 1.0220
H -2.6021 -1.1025 2.9886
H -1.6197 -0.7369 -1.5939
H 0.2847 0.1621 -2.9057
H 3.5516 0.3368 -2.0910
H 3.1164 1.6441 0.2371
H 0.4225 0.3171 2.0317

18
OB(O)c1ccc(S)c(O)c1 conformer 2, 0.04 kcal/mol
O 0.4859 2.1346 -2.4428
B 0.7546 0.8295 -2.1315
O 1.4360 0.0921 -3.0499
C 0.3264 0.1367 -0.7986
C 0.5287 -1.2367 -0.6306
C 0.1486 -1.8775 0.5388
C -0.4423 -1.1694 1.5841
S -0.9008 -2.0319 3.0431
C -0.6460 0.2046 1.4308
O -1.2240 0.8784 2.4701
C -0.2667 0.8376 0.2560
H -0.0205 2.5970 -1.7769
H 1.6370 0.6045 -3.8355
H 0.9873 -1.8037 -1.4277
H 0.3097 -2.9413 0.6526
H -1.3795 -0.9692 3.6949
H -1.2963 1.8066 2.2385
H -0.4381 1.9081 0.1846

18
OB(O)c1ccc(S)c(O)c1 conformer 3, 1.13 kcal/mol
O 0.2264 1.2167 -3.0593
B -0.0360 1.5243 -1.7535
O -0.3458 2.7829 -1.3127
C 0.0225 0.3783 -0.7034
C 0.2971 -0.9399 -1.0782
C 0.3463 -1.9513 -0.1304
C 0.1280 -1.6770 1.2193
S 0.2084 -2.9961 2.3766
C -0.1437 -0.3605 1.6022
O -0.3492 -0.1162 2.9320
C -0.1966 0.6461 0.6506
H 0.1759 1.9498 -3.6727
H -0.3632 3.4597 -1.9894
H 0.4699 -1.1729 -2.1191
H 0.5569 -2.9692 -0.4301
H -0.0675 -2.2571 3.4541
H -0.5180 0.8212 3.0485
H -0.4117 1.6611 0.9656

### C/N=C(/COC(C)=O)C(F)(F)F

{"conformer": "1", "shape": "N2-C3-C4-O5 -3°; C3-C4-O5-C6 76°; C4-O5-C6-C7 -172°; N2-C3-C9-F10 59°", "relative_energy_kcal_per_mol": 0.00}
{"conformer": "2", "shape": "N2-C3-C4-O5 116°; C3-C4-O5-C6 167°; C4-O5-C6-C7 -178°; N2-C3-C9-F10 172°", "relative_energy_kcal_per_mol": 0.73}
{"conformer": "3", "shape": "N2-C3-C4-O5 -127°; C3-C4-O5-C6 81°; C4-O5-C6-C7 -179°; N2-C3-C9-F10 -46°", "relative_energy_kcal_per_mol": 1.89}
{"conformer": "4", "shape": "N2-C3-C4-O5 -2°; C3-C4-O5-C6 177°; C4-O5-C6-C7 180°; N2-C3-C9-F10 60°", "relative_energy_kcal_per_mol": 2.46}

### C/N=C(\COC(C)=O)C(F)(F)F

{"conformer": "1", "shape": "N2-C3-C4-O5 132°; C3-C4-O5-C6 -73°; C4-O5-C6-C7 176°; N2-C3-C9-F10 19°", "relative_energy_kcal_per_mol": 0.00}
{"conformer": "2", "shape": "N2-C3-C4-O5 130°; C3-C4-O5-C6 -74°; C4-O5-C6-C7 175°; N2-C3-C9-F10 22°", "relative_energy_kcal_per_mol": 0.00}
{"conformer": "3", "shape": "N2-C3-C4-O5 -75°; C3-C4-O5-C6 178°; C4-O5-C6-C7 178°; N2-C3-C9-F10 126°", "relative_energy_kcal_per_mol": 1.20}
{"conformer": "4", "shape": "N2-C3-C4-O5 41°; C3-C4-O5-C6 68°; C4-O5-C6-C7 179°; N2-C3-C9-F10 120°", "relative_energy_kcal_per_mol": 1.43}